Calculated positions (Å), displacements from the relaxed shape (Å), forces (kcal/mol/Å, ±0.2) and work on the way back, half of force times distance (kcal/mol), distorted molecules. Atoms in the order of the SMILES, hydrogens last

C#CC[C@H]1C=CCC[C@@H]1C(F)F:

atom  x (Å)   y (Å)   z (Å)   dx (Å)  dy (Å)  dz (Å)  Fx (kcal/mol/Å)  Fy (kcal/mol/Å)  Fz (kcal/mol/Å)  work (kcal/mol)
C1    1.399   -2.891  1.002   0.093   0.078   0.098   4.4              121.7            -140.5           1.9
C2    1.384   -2.141  -0.015  0.128   0.080   0.025   -29.5            -62.0            73.1             3.5
C3    1.162   -1.267  -1.189  -0.024  0.020   -0.028  96.3             -23.0            -29.7            1.0
C4    0.069   -0.222  -1.136  -0.086  -0.060  -0.184  127.3            -47.3            214.8            23.8
C5    -1.124  -0.827  -0.997  0.117   -0.103  -0.033  -236.4           -81.9            3.6              9.7
C6    -2.216  -0.413  -0.149  0.008   -0.114  0.020   175.9            48.9             -21.4            2.3
C7    -2.143  0.805   0.897   -0.083  -0.018  0.085   -26.1            100.1            -388.2           16.3
C8    -0.835  1.608   0.692   -0.058  0.003   0.133   18.5             -147.6           -12.4            1.6
C9    0.382   0.616   0.328   -0.004  -0.027  -0.002  9.1              -7.6             3.0              -0.1
C10   1.791   1.441   0.331   0.079   0.081   0.026   -29.8            -206.2           -194.3           12.1
F11   1.882   2.066   1.308   -0.006  -0.003  -0.145  21.0             143.8            277.8            20.4
F12   1.839   2.320   -0.627  0.082   0.062   0.095   -8.4             48.1             -91.1            3.2
H13   1.293   -3.700  1.567   -0.057  -0.062  -0.159  -2.5             -60.5            53.3             2.3
H14   2.329   -0.965  -1.363  0.153   -0.100  -0.023  -65.3            9.4              -0.1             5.5
H15   0.968   -1.863  -2.113  0.047   -0.028  -0.046  2.9              -2.9             19.0             0.3
H16   0.229   0.460   -1.752  -0.038  -0.056  0.053   21.6             129.6            -139.6           7.7
H17   -1.460  -1.850  -1.836  -0.028  -0.320  -0.173  27.1             74.0             59.5             17.4
H18   -3.061  -0.891  -0.291  0.132   -0.110  -0.065  -94.7            -51.6            -6.1             3.2
H19   -1.996  0.506   1.682   0.064   0.088   -0.146  13.8             -134.2           351.8            31.1
H20   -3.019  1.409   0.542   -0.097  -0.080  -0.210  14.1             -7.9             35.5             4.1
H21   -0.945  1.986   -0.191  -0.049  -0.245  0.136   -12.0            89.9             -106.9           18.0
H22   -0.474  2.130   1.463   0.087   -0.134  0.065   11.4             60.0             63.7             1.5
H23   0.541   -0.097  1.199   0.104   -0.038  0.031   -8.5             8.3              -29.5            1.1
H24   2.733   0.809   0.175   0.162   0.111   -0.026  -30.5            -1.3             4.5              2.6

Sum of the work: 190.4 kcal/mol. Energy above the relaxed shape: 184.6 kcal/mol

N#CC(=C=O)CCCO:

atom  x (Å)   y (Å)   z (Å)   dx (Å)  dy (Å)  dz (Å)  Fx (kcal/mol/Å)  Fy (kcal/mol/Å)  Fz (kcal/mol/Å)  work (kcal/mol)
N1    -2.351  1.620   -0.141  -0.010  0.018   0.023   62.1             -6.5             -2.5             0.4
C2    -1.168  1.542   -0.182  0.012   -0.024  -0.004  -59.5            11.6             3.1              0.5
C3    0.250   1.411   -0.249  0.022   0.008   -0.017  -32.9            -12.0            0.5              0.4
C4    0.981   2.392   0.202   -0.008  0.001   -0.014  35.7             37.7             20.4             0.3
O5    1.692   3.229   0.595   0.006   -0.005  0.005   -16.7            -16.2            -9.5             0.0
C6    0.834   0.155   -0.776  -0.008  0.029   0.011   -12.3            -47.6            -27.8            0.8
C7    0.775   -1.088  0.165   -0.013  -0.034  -0.014  0.5              59.4             38.8             1.3
C8    -0.609  -1.375  0.702   0.004   -0.001  0.023   6.0              0.2              -32.6            0.4
O9    -1.489  -1.580  -0.394  0.016   0.008   0.011   -11.9            4.4              -1.5             0.1
H10   0.263   -0.120  -1.714  -0.038  0.004   -0.015  16.3             9.2              20.6             0.4
H11   1.865   0.307   -1.045  -0.009  -0.021  0.025   8.8              3.7              -5.4             0.1
H12   1.152   -1.939  -0.321  -0.035  -0.010  0.017   14.1             -23.9            -17.6            0.3
H13   1.413   -0.838  1.054   -0.018  0.023   0.013   -6.0             -10.5            -15.7            0.2
H14   -0.575  -2.280  1.260   0.004   0.005   -0.016  -1.5             -14.9            16.1             0.2
H15   -0.963  -0.567  1.301   0.015   0.007   -0.025  -4.7             11.0             15.1             0.2
H16   -2.118  -0.849  -0.401  0.014   0.014   0.031   2.1              -5.6             -2.1             0.1

Sum of the work: 5.6 kcal/mol. Energy above the relaxed shape: 5.6 kcal/mol